## Bonds broken and formed (calculated, isolated molecules, 298.15 K, bond dissociation enthalpies in kJ/mol, ±2 kJ/mol)

COC1CC(O)C(=O)O1 + F → CF + O=C1OC(O)CC1O; broken C-O in COC1CC(O)C(=O)O1 359.9, F-H in F 570.3; formed C-F in CF 461.5, O-H in O=C1OC(O)CC1O 449.4; ΔH 930.2 - 910.9 = 19.3 kJ/mol